Conformers of C=CNC(=O)Nc1ccc(C(F)(F)F)cc1, computed (gas phase, atoms numbered as in the SMILES, hydrogens last, from a machine-learned potential, ±0.1 kcal/mol):

conformer: shape | relative energy (kcal/mol)
- 1: C1-C2-N3-C4 180°; C2-N3-C4-O5 0°; N3-C4-N6-C7 -180°; C4-N6-C7-C8 179°; C9-C10-C11-F12 -153° | 0.00
- 2: C1-C2-N3-C4 174°; C2-N3-C4-O5 -2°; N3-C4-N6-C7 -3°; C4-N6-C7-C8 136°; C9-C10-C11-F12 157° | 0.87
- 3: C1-C2-N3-C4 174°; C2-N3-C4-O5 -1°; N3-C4-N6-C7 -3°; C4-N6-C7-C8 -47°; C9-C10-C11-F12 38° | 0.90
- 4: C1-C2-N3-C4 -172°; C2-N3-C4-O5 -165°; N3-C4-N6-C7 -176°; C4-N6-C7-C8 -174°; C9-C10-C11-F12 32° | 1.44
- 5: C1-C2-N3-C4 23°; C2-N3-C4-O5 -168°; N3-C4-N6-C7 179°; C4-N6-C7-C8 -170°; C9-C10-C11-F12 157° | 1.81